Calculated positions (bohr), a relaxed molecule. Atoms in the order of the SMILES, hydrogens last

COC(=O)/C=C/OCCN

C1: at (5.421, -6.135, -2.493)
O2: at (3.560, -4.730, -1.128)
C3: at (2.879, -2.541, -2.239)
O4: at (3.772, -1.818, -4.214)
C5: at (0.959, -1.234, -0.728)
C6: at (0.111, 1.002, -1.567)
O7: at (-1.631, 2.485, -0.497)
C8: at (-2.729, 1.602, 1.805)
C9: at (-4.584, 3.586, 2.656)
N10: at (-3.232, 5.899, 3.297)
H11: at (4.703, -6.657, -4.346)
H12: at (5.788, -7.803, -1.363)
H13: at (7.131, -5.024, -2.726)
H14: at (0.321, -2.123, 0.989)
H15: at (0.839, 1.797, -3.301)
H16: at (-1.243, 1.353, 3.215)
H17: at (-3.668, -0.203, 1.457)
H18: at (-5.531, 2.887, 4.346)
H19: at (-6.016, 3.824, 1.182)
H20: at (-4.444, 7.228, 3.935)
H21: at (-2.402, 6.608, 1.727)

Bonds of each atom but hydrogen, with their lengths:
C1: O2 2.702, H11 2.055, H12 2.048, H13 2.052
O2: C1 2.702, C3 2.548
C3: O2 2.548, O4 2.285, C5 2.771
O4: C3 2.285
C5: C3 2.771, C6 2.534, H14 2.036
C6: C5 2.534, O7 2.526, H15 2.042
O7: C6 2.526, C8 2.699
C8: O7 2.699, C9 2.846, H16 2.064, H17 2.064
C9: C8 2.846, N10 2.755, H18 2.059, H19 2.069
N10: C9 2.755, H20 1.908, H21 1.912